Electron affinities of radicals, computed (gas phase, 298.15 K, from a machine-learned potential, ±2 kJ/mol)

radical: anion; electron affinity (kJ/mol)
COC(=O)C1=C[N]C(C(N)=O)=N1: COC(=O)c1c[n-]c(C(N)=O)n1; 357
COC(=O)c1c[nH]c(C([NH])=O)n1: COC(=O)c1c[nH]c(C([NH-])=O)n1; 330